Calculated bonds broken and formed (isolated molecules, 298.15 K, bond dissociation enthalpies in kJ/mol, machine-learned potential, ±2 kJ/mol)

COC(=O)CCC(CS(C)(=O)=O)N(C)C + C -> CCS(C)(=O)=O + COC(=O)CCCN(C)C: ΔH 8.2 kJ/mol
  broken: C-C in COC(=O)CCC(CS(C)(=O)=O)N(C)C 349.0, C-H in C 438.0
  formed: C-C in CCS(C)(=O)=O 390.5, C-H in COC(=O)CCCN(C)C 388.3

COC(=O)CCC(F)CBr + S -> CS + O=C(O)CCC(F)CBr: ΔH -22.2 kJ/mol
  broken: C-O in COC(=O)CCC(F)CBr 371.0, S-H in S 380.5
  formed: C-S in CS 311.1, O-H in O=C(O)CCC(F)CBr 462.6